**Reaction thermochemistry, calculated (isolated molecules, 298.15 K, ±0.02 to 0.05 eV)**

reaction: type | reaction enthalpy (eV) | ΔG (eV)
- NC(=O)COCCl + hydrogen chloride, Cl = COCC(N)=O + chlorine, ClCl: reverse of the chlorination of a saturated carbon | 1.353 | 1.319
- COCC(=O)O + ammonia, N = COCC(N)=O + water, O: reverse of the hydrolysis of the C(=O)-N bond | -0.180 | -0.194
- CP(C)N1CNCC1(C)Cl + hydrogen chloride, Cl = CC1CNCN1P(C)C + chlorine, ClCl: reverse of the chlorination of a saturated carbon | 1.669 | 1.626
- CP(C)N1CNCC1CCl + hydrogen chloride, Cl = CC1CNCN1P(C)C + chlorine, ClCl: reverse of the chlorination of a saturated carbon | 1.287 | 1.249
- CC(=O)NC1OC(C(F)(F)F)CCC1Cl + hydrogen chloride, Cl = CC(=O)NC1CCCC(C(F)(F)F)O1 + chlorine, ClCl: reverse of the chlorination of a saturated carbon | 1.276 | 1.246
- acetic acid, CC(=O)O + NC1CCCC(C(F)(F)F)O1 = CC(=O)NC1CCCC(C(F)(F)F)O1 + water, O: reverse of the hydrolysis of the C(=O)-N bond | -0.068 | -0.015
- O=C(OC1CCc2ccnnc2C1)C1CCC(Cl)CN1 + hydrogen chloride, Cl = O=C(OC1CCc2ccnnc2C1)C1CCCCN1 + chlorine, ClCl: reverse of the chlorination of a saturated carbon | 1.382 | 1.324
- O=C(OC1CCc2cc(Cl)nnc2C1)C1CCCCN1 + hydrogen chloride, Cl = O=C(OC1CCc2ccnnc2C1)C1CCCCN1 + chlorine, ClCl: reverse of the chlorination of the aromatic ring | 1.234 | 1.214
- acetonitrile, CC#N + COP(=O)(O)OC = COP(=O)(O)OCC#N + methane, C: reverse of the exchange of groups with methane | 0.137 | 0.212
- methanol, CO + N#CCOP(=O)(O)O = COP(=O)(O)OCC#N + water, O: reverse of the hydrolysis of the phosphate | -0.138 | -0.093
- CNC(=O)C1CC(=O)N(C(N)=O)C1 + water, O = NC(=O)N1CC(C(=O)O)CC1=O + methylamine, CN: reverse of the condensation of the acid with methylamine | 0.333 | 0.305
- ammonia, N + O=C(O)C1CC(=O)N(C(=O)O)C1 = NC(=O)N1CC(C(=O)O)CC1=O + water, O: reverse of the hydrolysis of the C(=O)-N bond | -0.144 | -0.165